Enthalpies of isomers, calculated (isolated molecules, 298.15 K, ±1 kJ/mol):

**C17H23N3SSi**

isomer: ΔH relative to the lowest isomer listed (kJ/mol)
CN(/C=C\c1cccc(S)c1)c1nc2c([nH]1)C[C@H]2[Si](C)(C)C: 1.6
CN(/C=C/c1cccc(S)c1)c1nc2c([nH]1)C[C@H]2[Si](C)(C)C: 0.0

**C12H10S**

C(=C/c1cccs1)/c1ccccc1: 14.7
C(=C\c1cccs1)/c1ccccc1: 0.0

**C10H22N3P**

CP(C)[C@H]1C[C@@H]2CCC[C@H]2N[C@@H]1NN: 11.9
CP(C)[C@H]1C[C@@H]2CCC[C@H]2N[C@H]1NN: 5.1
CP(C)[C@H]1C[C@H]2CCC[C@@H]2N[C@@H]1NN: 1.4
CP(C)[C@H]1C[C@H]2CCC[C@@H]2N[C@H]1NN: 0.0